**Calculated interaction energies (gas phase, molecules kept rigid in the shapes that they have in contact, zero with the same shapes far apart, ±0.004 eV)**

cyanide, [C-]#N and methylphosphine, CP, C···P:

{"distance_angstrom": 3.44, "interaction_energy_ev": -0.225}
{"distance_angstrom": 3.64, "interaction_energy_ev": -0.312}
{"distance_angstrom": 3.84, "interaction_energy_ev": -0.332}
{"distance_angstrom": 4.04, "interaction_energy_ev": -0.320}
{"distance_angstrom": 4.24, "interaction_energy_ev": -0.294}
{"distance_angstrom": 4.54, "interaction_energy_ev": -0.247}
{"distance_angstrom": 4.84, "interaction_energy_ev": -0.204}
{"distance_angstrom": 5.34, "interaction_energy_ev": -0.148}
{"distance_angstrom": 5.84, "interaction_energy_ev": -0.110}
{"distance_angstrom": 6.84, "interaction_energy_ev": -0.065}
{"distance_angstrom": 7.84, "interaction_energy_ev": -0.045}
{"distance_angstrom": 9.84, "interaction_energy_ev": -0.025}

C=CC[C@@H](O)Br and acetone, CC(C)=O, Br···C:

{"distance_angstrom": 3.31, "interaction_energy_ev": -0.279}
{"distance_angstrom": 3.51, "interaction_energy_ev": -0.377}
{"distance_angstrom": 3.71, "interaction_energy_ev": -0.402}
{"distance_angstrom": 3.91, "interaction_energy_ev": -0.385}
{"distance_angstrom": 4.11, "interaction_energy_ev": -0.347}
{"distance_angstrom": 4.41, "interaction_energy_ev": -0.278}
{"distance_angstrom": 4.71, "interaction_energy_ev": -0.214}
{"distance_angstrom": 5.21, "interaction_energy_ev": -0.134}
{"distance_angstrom": 5.71, "interaction_energy_ev": -0.084}
{"distance_angstrom": 6.71, "interaction_energy_ev": -0.037}
{"distance_angstrom": 7.71, "interaction_energy_ev": -0.018}
{"distance_angstrom": 9.71, "interaction_energy_ev": -0.007}

COCCBBr and OC=O, O···H:

{"distance_angstrom": 1.30, "interaction_energy_ev": -0.092}
{"distance_angstrom": 1.50, "interaction_energy_ev": -0.419}
{"distance_angstrom": 1.70, "interaction_energy_ev": -0.486}
{"distance_angstrom": 1.90, "interaction_energy_ev": -0.451}
{"distance_angstrom": 2.10, "interaction_energy_ev": -0.384}
{"distance_angstrom": 2.40, "interaction_energy_ev": -0.280}
{"distance_angstrom": 2.70, "interaction_energy_ev": -0.198}
{"distance_angstrom": 3.20, "interaction_energy_ev": -0.111}
{"distance_angstrom": 3.70, "interaction_energy_ev": -0.065}
{"distance_angstrom": 4.70, "interaction_energy_ev": -0.026}
{"distance_angstrom": 5.70, "interaction_energy_ev": -0.012}
{"distance_angstrom": 7.70, "interaction_energy_ev": -0.004}

pyridinium, c1cc[nH+]cc1 and methylamine, CN, H···N:

{"distance_angstrom": 1.24, "interaction_energy_ev": -0.548}
{"distance_angstrom": 1.44, "interaction_energy_ev": -1.000}
{"distance_angstrom": 1.64, "interaction_energy_ev": -1.098}
{"distance_angstrom": 1.84, "interaction_energy_ev": -1.045}
{"distance_angstrom": 2.04, "interaction_energy_ev": -0.936}
{"distance_angstrom": 2.34, "interaction_energy_ev": -0.755}
{"distance_angstrom": 2.64, "interaction_energy_ev": -0.598}
{"distance_angstrom": 3.14, "interaction_energy_ev": -0.410}
{"distance_angstrom": 3.64, "interaction_energy_ev": -0.294}
{"distance_angstrom": 4.64, "interaction_energy_ev": -0.170}
{"distance_angstrom": 5.64, "interaction_energy_ev": -0.109}
{"distance_angstrom": 7.64, "interaction_energy_ev": -0.058}

O=CCC(=O)F and acetic acid, CC(=O)O, O···H:

{"distance_angstrom": 1.47, "interaction_energy_ev": -0.169}
{"distance_angstrom": 1.67, "interaction_energy_ev": -0.424}
{"distance_angstrom": 1.87, "interaction_energy_ev": -0.479}
{"distance_angstrom": 2.07, "interaction_energy_ev": -0.450}
{"distance_angstrom": 2.27, "interaction_energy_ev": -0.393}
{"distance_angstrom": 2.57, "interaction_energy_ev": -0.303}
{"distance_angstrom": 2.87, "interaction_energy_ev": -0.229}
{"distance_angstrom": 3.37, "interaction_energy_ev": -0.144}
{"distance_angstrom": 3.87, "interaction_energy_ev": -0.094}
{"distance_angstrom": 4.87, "interaction_energy_ev": -0.045}
{"distance_angstrom": 5.87, "interaction_energy_ev": -0.025}
{"distance_angstrom": 7.87, "interaction_energy_ev": -0.010}

C=C[C@@](C)(N)O and benzonitrile, N#Cc1ccccc1, O···C:

{"distance_angstrom": 2.80, "interaction_energy_ev": -0.129}
{"distance_angstrom": 3.00, "interaction_energy_ev": -0.220}
{"distance_angstrom": 3.20, "interaction_energy_ev": -0.240}
{"distance_angstrom": 3.40, "interaction_energy_ev": -0.228}
{"distance_angstrom": 3.60, "interaction_energy_ev": -0.202}
{"distance_angstrom": 3.90, "interaction_energy_ev": -0.158}
{"distance_angstrom": 4.20, "interaction_energy_ev": -0.119}
{"distance_angstrom": 4.70, "interaction_energy_ev": -0.072}
{"distance_angstrom": 5.20, "interaction_energy_ev": -0.044}
{"distance_angstrom": 6.20, "interaction_energy_ev": -0.017}
{"distance_angstrom": 7.20, "interaction_energy_ev": -0.008}
{"distance_angstrom": 9.20, "interaction_energy_ev": -0.002}